Tautomeric equilibria, computed (isolated molecules, 298.15 K, machine-learned potential, ±0.014 eV):

| tautomer A | tautomer B | ΔH (A to B) (eV) | ΔG (A to B) (eV) |
| --- | --- | --- | --- |
| O=C1C=NN=NC1 | Oc1cnnnc1 | -0.875 | -0.842 |
| O=c1cn[nH]nc1 | Oc1cnnnc1 | 0.298 | 0.279 |